Geometry (calculated, gas phase, Å, at the energy minimum):

C/N=C(/CC(F)(F)F)OC, C5H8F3NO:

Rotational constants (GHz): 2.003, 0.939, 0.748

18
C/N=C(/CC(F)(F)F)OC C5H8F3NO
H -0.4377 -1.3295 -1.8619
C 0.0860 -0.3985 -2.0635
H 2.7014 0.7003 0.9045
O 0.7964 0.0645 -0.9194
H -1.8832 -0.0319 -0.5300
N 0.6556 1.1608 1.0826
H 2.1674 2.0287 -0.1172
C -1.3074 -0.0127 0.3920
H 2.3225 2.2664 1.6360
C 0.1107 0.4529 0.1886
H -0.6126 0.3578 -2.4212
H 0.8408 -0.5701 -2.8232
C -1.3937 -1.3921 1.0016
F -2.6741 -1.7644 1.1259
C 2.0362 1.5634 0.8604
F -0.7876 -2.3207 0.2455
H -1.7794 0.6723 1.0897
F -0.8411 -1.4473 2.2094

C/N=C(\CC(F)(F)F)OC, C5H8F3NO:

Rotational constants (GHz): 1.944, 0.962, 0.751

18
C/N=C(\CC(F)(F)F)OC C5H8F3NO
C -0.4413 0.1469 0.0541
F 2.4511 -0.1082 -0.2386
C 0.2725 -1.8084 1.1726
H -2.9347 -0.3921 -0.6555
O -1.2559 0.8181 -0.7859
H 0.8740 0.8307 1.6203
H -1.8329 -0.7729 -1.9846
C -2.2740 0.0351 -1.4060
H 0.8562 -2.5168 0.5869
N -0.6099 -1.0824 0.2854
H 0.9702 -1.1904 1.7403
C 0.5998 1.0914 0.6021
F 2.7538 1.9565 0.2970
H 0.2021 2.1025 0.5896
H -0.3340 -2.3818 1.8705
H -2.8122 0.7225 -2.0490
F 1.6490 1.4536 -1.4825
C 1.8663 1.0959 -0.2166

C=CC(=O)N=[N+]=[N-], C3H3N3O:

Rotational constants (GHz): 10.778, 1.568, 1.369

10
C=CC(=O)N=[N+]=[N-] C3H3N3O
N -1.2565 2.0420 -1.0328
H 1.8195 -2.2008 0.9000
C -0.3712 0.2686 -0.0401
O -1.3889 0.0517 0.5718
H 0.0584 -1.8950 1.4073
H 1.7064 -0.2003 -0.5561
C 0.8692 -0.5294 0.0414
N -2.1446 2.7149 -1.1668
C 0.9230 -1.6042 0.8276
N -0.2152 1.3526 -0.9524

C=C(C)CC(=O)c1ccc(OC)cc1, C12H14O2:

Rotational constants (GHz): 1.329, 0.370, 0.315

28
C=C(C)CC(=O)c1ccc(OC)cc1 C12H14O2
H 2.9932 1.2950 -3.3617
C -0.8954 -2.0024 1.8664
H -2.6813 -1.0421 1.1652
O -1.3507 1.2188 2.5752
H 0.8974 -0.9825 2.4536
O 1.1484 2.2140 -3.1191
C 2.0472 1.4342 -3.8867
C 0.7805 1.7234 -1.9123
C -0.1026 0.8920 0.6063
H 1.6168 0.4611 -4.1263
H -1.2291 2.7104 0.6356
C -0.5432 2.1060 0.0596
H -0.4551 -0.8094 3.5831
C -0.2293 -3.0649 1.4109
C -0.5984 0.4953 1.9496
H -0.7494 -3.9004 0.9635
H 1.9122 -0.1142 -1.9333
H -2.8241 -2.7943 1.3599
H 1.1258 -0.8365 0.2588
C -2.3881 -1.8924 1.7831
H 0.8485 -3.1281 1.4821
H -2.8164 -1.7214 2.7717
C -0.1101 2.5193 -1.1813
C 1.2277 0.5147 -1.3864
C 0.7809 0.1097 -0.1308
H 2.2185 1.9909 -4.8012
H -0.4420 3.4521 -1.6136
C -0.1817 -0.8482 2.5281

NCCO/C=C/C=O, C5H9NO2:

Rotational constants (GHz): 8.160, 0.700, 0.677

17
NCCO/C=C/C=O C5H9NO2
N 0.7389 -2.5829 -1.3915
C 0.6973 -0.1774 -0.6812
H 2.3132 -1.5547 -0.5172
O -2.1394 3.5166 1.4125
O 0.2061 -0.5380 0.6117
C -0.9070 1.5905 0.8117
H -2.0228 1.9269 2.6429
H 1.3215 0.7152 -0.5920
H -0.8775 0.0010 2.2033
H 0.3010 -2.8541 -0.5215
C 1.4919 -1.3541 -1.2053
H 1.9363 -1.0653 -2.1583
H -0.1513 0.0467 -1.3331
H -0.6087 2.0098 -0.1367
H -0.0027 -2.4480 -2.0659
C -1.7475 2.4009 1.6821
C -0.5492 0.3668 1.2384

CC(C)(C(=O)N(C(=O)O)c1ccccc1C=O)c1nc(S)n[nH]1, C14H14N4O4S:

Rotational constants (GHz): 0.361, 0.224, 0.193

37
CC(C)(C(=O)N(C(=O)O)c1ccccc1C=O)c1nc(S)n[nH]1 C14H14N4O4S
N -1.8411 1.0552 1.3162
O 1.7134 -0.9501 -2.6462
H -3.5600 0.6085 3.1929
H -1.2973 3.4621 -0.8159
C 1.7176 -1.3596 -0.2813
O -0.3785 -3.3633 -1.3698
C -0.8828 -2.3527 -1.7673
H 0.8863 1.7289 -2.3572
C 2.3000 -1.2791 -1.6406
H 1.0155 2.8186 -0.9747
C -1.5738 2.5316 -1.3104
H -1.1936 -1.4992 1.4432
O -1.7006 -2.2775 -2.7888
C 2.5986 -1.5784 0.7770
C 2.1323 -1.7223 2.0778
N -0.6022 -1.1105 -1.0805
H 0.3845 -1.8356 3.3217
C -1.4500 1.1628 2.6147
H 1.5567 1.1353 -0.8434
N 0.2436 1.6458 1.5204
C 0.7645 -1.6971 2.3200
C -0.6191 1.4262 -0.8377
H 3.6586 -1.6463 0.5666
H 1.2033 1.8766 1.3382
H -1.9296 -1.3254 -2.9315
H 3.3709 -1.5468 -1.6778
N -0.1906 1.5188 2.7993
C -0.7358 1.3535 0.6532
C -0.1274 -1.5004 1.2707
O -1.7898 0.1984 -2.4992
H 2.8269 -1.8786 2.8900
H -1.4991 2.6590 -2.3865
C 0.3441 -1.2824 -0.0133
C 0.8049 1.7917 -1.2745
C -1.0529 0.1140 -1.5249
H -2.6005 2.2883 -1.0529
S -2.4971 0.8297 3.9723